**Conformers (calculated, isolated molecules, atoms numbered as in the SMILES, hydrogens last, from a machine-learned potential, ±0.1 kcal/mol)**

**CC(C)(C)CC(C)(C)[C@]12CCCC[C@H]1CC2**

conformer	shape	energy above the lowest (kcal/mol)
1	C1-C2-C5-C6 50°; C2-C5-C6-C7 -73°; C5-C6-C9-C10 53°; C6 on C9 axial; C16 on C9 axial; C15 on C14 axial	0.00
2	C1-C2-C5-C6 76°; C2-C5-C6-C7 -42°; C5-C6-C9-C10 -67°; C6 on C9 axial; C16 on C9 axial; C15 on C14 axial	0.21
3	C1-C2-C5-C6 52°; C2-C5-C6-C7 -80°; C5-C6-C9-C10 167°; C6 on C9 axial; C16 on C9 axial; C15 on C14 axial	0.28
4	C1-C2-C5-C6 -51°; C2-C5-C6-C7 -43°; C5-C6-C9-C10 -56°	1.63
5	C1-C2-C5-C6 -169°; C2-C5-C6-C7 -43°; C5-C6-C9-C10 -55°	2.02

**N#CCc1cccc(Cc2ccncc2)c1**

conformer	shape	energy above the lowest (kcal/mol)
1	C2-C3-C4-C5 -160°; C7-C8-C9-C10 73°; C8-C9-C10-C11 50°	0.00
2	C2-C3-C4-C5 -7°; C7-C8-C9-C10 -133°; C8-C9-C10-C11 -121°	0.03
3	C2-C3-C4-C5 12°; C7-C8-C9-C10 -115°; C8-C9-C10-C11 38°	0.08
4	C2-C3-C4-C5 -15°; C7-C8-C9-C10 -63°; C8-C9-C10-C11 117°	0.26
5	C2-C3-C4-C5 -94°; C7-C8-C9-C10 -119°; C8-C9-C10-C11 61°	0.51

**CN(C)C(=O)CCC=O**

conformer	shape	energy above the lowest (kcal/mol)
1	C1-N2-C4-O5 -7°; N2-C4-C6-C7 -172°; C4-C6-C7-C8 69°; C6-C7-C8-O9 16°	0.00
2	C1-N2-C4-O5 170°; N2-C4-C6-C7 144°; C4-C6-C7-C8 -67°; C6-C7-C8-O9 -4°	0.25
3	C1-N2-C4-O5 -171°; N2-C4-C6-C7 179°; C4-C6-C7-C8 179°; C6-C7-C8-O9 0°	0.48
4	C1-N2-C4-O5 176°; N2-C4-C6-C7 -175°; C4-C6-C7-C8 71°; C6-C7-C8-O9 110°	1.86
5	C1-N2-C4-O5 170°; N2-C4-C6-C7 -177°; C4-C6-C7-C8 70°; C6-C7-C8-O9 106°	1.87

**CCNS(=O)(=O)COC(C)=O**

conformer	shape	energy above the lowest (kcal/mol)
1	C1-C2-N3-S4 -165°; C2-N3-S4-O5 -180°; N3-S4-C7-O8 -96°; S4-C7-O8-C9 73°; C7-O8-C9-C10 -177°; hydrogen bond N3-H···O11 2.26 Å	0.00
2	C1-C2-N3-S4 85°; C2-N3-S4-O5 -26°; N3-S4-C7-O8 -146°; S4-C7-O8-C9 86°; C7-O8-C9-C10 -170°	1.46
3	C1-C2-N3-S4 165°; C2-N3-S4-O5 177°; N3-S4-C7-O8 56°; S4-C7-O8-C9 175°; C7-O8-C9-C10 -178°	1.87

**O=C(/C=C\c1ccc(C(F)(F)F)cc1)OCCCl**

conformer	shape	energy above the lowest (kcal/mol)
1	O1-C2-C3-C4 173°; C3-C4-C5-C6 -48°; C7-C8-C9-F10 -160°; O1-C2-O15-C16 0°; C2-O15-C16-C17 -76°	0.00
2	O1-C2-C3-C4 178°; C3-C4-C5-C6 52°; C7-C8-C9-F10 169°; O1-C2-O15-C16 1°; C2-O15-C16-C17 163°	0.12
3	O1-C2-C3-C4 3°; C3-C4-C5-C6 -37°; C7-C8-C9-F10 13°; O1-C2-O15-C16 2°; C2-O15-C16-C17 -81°	0.16
4	O1-C2-C3-C4 4°; C3-C4-C5-C6 -144°; C7-C8-C9-F10 167°; O1-C2-O15-C16 0°; C2-O15-C16-C17 -77°	0.28
5	O1-C2-C3-C4 2°; C3-C4-C5-C6 144°; C7-C8-C9-F10 -45°; O1-C2-O15-C16 1°; C2-O15-C16-C17 177°	0.54

**CC[C@H]1C[C@](C)(NC)[C@]2(OC)CC[C@H]12**

conformer	shape	energy above the lowest (kcal/mol)
1	C1-C2-C3-C4 63°; C4-C5-N7-C8 53°; C5-C9-O10-C11 177°	0.00
2	C1-C2-C3-C4 172°; C4-C5-N7-C8 60°; C5-C9-O10-C11 -70°	0.02
3	C1-C2-C3-C4 170°; C4-C5-N7-C8 -167°; C5-C9-O10-C11 174°	0.39
4	C1-C2-C3-C4 67°; C4-C5-N7-C8 -166°; C5-C9-O10-C11 174°	0.53
5	C1-C2-C3-C4 -179°; C4-C5-N7-C8 176°; C5-C9-O10-C11 -87°	0.86